# Reaction energies (computed, isolated molecules, 298.15 K, from a machine-learned potential, ±0.03 eV)

reaction,ΔH (eV)
CC(C)CC=CC1CC1 + O = CC(C)CCC(O)C1CC1,-0.343
CC(C)CC=CC1CC1 + Cl = CC(C)CC(Cl)CC1CC1,-0.648
CC(C)CC=CC1CC1 + Br = CC(C)CC(Br)CC1CC1,-0.732
CC(C)CC=CC1CC1 + ClCl = CC(C)C(Cl)C=CC1CC1 + Cl,-1.274
CC(C)CC=CC1CC1 + O = CC(C)CC(O)CC1CC1,-0.412
CC(C)CC=CC1CC1 + C = CC + CCCC=CC1CC1,0.237
CC(C)CC=CC1CC1 + C = CC(C)C + CC=CC1CC1,0.164
CC(C)CC=CC1CC1 + BrBr = CC(C)CC(Br)C(Br)C1CC1,-1.261
O=COCC1CO1 + OO = O=C(O)OCC1CO1 + O,-3.523
O=COCC1CO1 + ClCl = O=COC(Cl)C1CO1 + Cl,-1.269
O=COCC1CO1 + ClCl = O=COCC1(Cl)CO1 + Cl,-1.337
O=COCC1CO1 + C = CC1CO1 + COC=O,0.130
O=COCC1CO1 + O = O=CO + OCC1CO1,0.082
O=COCC1CO1 + O = O=COCC(O)CO,-1.040